Calculated bonds broken and formed (gas phase, 298.15 K, bond dissociation enthalpies in kcal/mol, machine-learned potential, ±0.5 kcal/mol):

NCc1csc(C(=O)O)n1 + F (hydrogen fluoride) → O=C(O)c1nc(F)cs1 + CN (methylamine): ΔH 16.3 kcal/mol
  broken: C-C in NCc1csc(C(=O)O)n1 100.0, F-H in F (hydrogen fluoride) 136.3
  formed: C-F in O=C(O)c1nc(F)cs1 127.3, C-H in CN (methylamine) 92.7

NCc1csc(Cc2ccccc2)n1 + Br (hydrogen bromide) → BrCc1ccccc1 + NCc1cscn1: ΔH 8.9 kcal/mol
  broken: C-C in NCc1csc(Cc2ccccc2)n1 91.6, Br-H in Br (hydrogen bromide) 87.2
  formed: C-Br in BrCc1ccccc1 58.5, C-H in NCc1cscn1 111.4

NCc1csc(Cl)n1 + [H][H] (hydrogen) → N (ammonia) + Cc1csc(Cl)n1: ΔH -19.3 kcal/mol
  broken: N-C in NCc1csc(Cl)n1 74.3, H-H in [H][H] (hydrogen) 104.1
  formed: N-H in N (ammonia) 107.2, C-H in Cc1csc(Cl)n1 90.5

NCc1csc(N)n1 + O (water) → NO (hydroxylamine) + NCc1cscn1: ΔH 49.2 kcal/mol
  broken: N-C in NCc1csc(N)n1 105.6, O-H in O (water) 118.6
  formed: N-O in NO (hydroxylamine) 63.6, C-H in NCc1cscn1 111.4